# Reaction thermochemistry, computed (isolated molecules, 298.15 K, machine-learned potential, ±0.02 eV)

| reaction | type | ΔH (eV) |
| --- | --- | --- |
| C#CCC1CCC1=O + [H][H] → C#CCC1CCC1O | hydrogenation of the C=O bond | -0.642 |
| C#CCC1CCC1=O + C → C#CC + CC1CCC1=O | exchange of groups with methane | 0.075 |
| C=C(C)C1CCC1=O + O → CC(C)(O)C1CCC1=O | addition of water to the C=C bond | -0.641 |
| C=C(C)C1CCC1=O + Cl → CC(C)(Cl)C1CCC1=O | addition of hydrogen chloride to the C=C bond | -0.790 |
| C=CC1CCC1=O + Br → O=C1CCC1CCBr | addition of hydrogen bromide to the C=C bond | -0.784 |
| C=CC1CCC1=O + CN → C=CC1CCC1=NC + O | imine formation with methylamine | -0.039 |
| C=CCC1CCC1=O + C=CC=C → O=C1CCC1CC1CC=CCC1 | Diels-Alder reaction with 1,3-butadiene | -1.714 |
| C=CCC1CCC1=O + O → C=CCC1CCC1(O)O | hydration of the carbonyl group | -0.252 |
| CC#CC1CCC1=O + CN → CC#CC1CCC1=NC + O | imine formation with methylamine | -0.044 |
| CC#CC1CCC1=O + O → CC#CC1CCC1(O)O | hydration of the carbonyl group | -0.326 |
| CC(=O)C1CCC1=O + C#N → CC(=O)C1CCC1(O)C#N | addition of hydrogen cyanide to the carbonyl group | -0.463 |
| CC(=O)C1CCC1=O + CO → COC1(O)CCC1C(C)=O | addition of methanol to the carbonyl group | -0.444 |